Enthalpies of homolysis (calculated, isolated molecules, 298.15 K, some bonds left out, ±0.6 kcal/mol):

**CN(C)C(O)NC(=O)c1ccccc1**

bond	radicals formed	enthalpy of homolysis (kcal/mol)
C-N	C[N]C + O=C(N[CH]O)c1ccccc1	79.3
C-N	methyl radical, [CH3] + C[N]C(O)NC(=O)c1ccccc1	80.6
C-H	CN(C)[C](O)NC(=O)c1ccccc1 + hydrogen atom, [H]	91.9
C-H	[CH2]N(C)C(O)NC(=O)c1ccccc1 + hydrogen atom, [H]	94.6
C-N	CN(C)[CH]O + [NH]C(=O)c1ccccc1	96.4
C-O	CN(C)[CH]NC(=O)c1ccccc1 + hydroxyl radical, [OH]	96.6
C-N	CN(C)C([NH])O + O=[C]c1ccccc1	99.1
C-C	CN(C)C(O)N[C]=O + phenyl radical, [c]1ccccc1	102.7
O-H	CN(C)C([O])NC(=O)c1ccccc1 + hydrogen atom, [H]	106.9
N-H	CN(C)C(O)[N]C(=O)c1ccccc1 + hydrogen atom, [H]	108.0
C-H	CN(C)C(O)NC(=O)c1[c]cccc1 + hydrogen atom, [H]	111.1
C-H	CN(C)C(O)NC(=O)c1c[c]ccc1 + hydrogen atom, [H]	112.8
C-H	CN(C)C(O)NC(=O)c1cc[c]cc1 + hydrogen atom, [H]	112.9

**CN(C)C(S)NC(=O)c1ccccc1**

bond	radicals formed	enthalpy of homolysis (kcal/mol)
C-S	CN(C)[CH]NC(=O)c1ccccc1 + sulfanyl radical, [SH]	67.2
C-N	C[N]C + O=C(N[CH]S)c1ccccc1	73.1
C-N	methyl radical, [CH3] + C[N]C(S)NC(=O)c1ccccc1	78.1
C-N	CN(C)[CH]S + [NH]C(=O)c1ccccc1	86.2
S-H	CN(C)C([S])NC(=O)c1ccccc1 + hydrogen atom, [H]	86.7
C-H	CN(C)[C](S)NC(=O)c1ccccc1 + hydrogen atom, [H]	90.1
C-N	CN(C)C([NH])S + O=[C]c1ccccc1	92.1
C-H	[CH2]N(C)C(S)NC(=O)c1ccccc1 + hydrogen atom, [H]	94.6
C-C	CN(C)C(S)N[C]=O + phenyl radical, [c]1ccccc1	101.5
C-H	CN(C)C(S)NC(=O)c1[c]cccc1 + hydrogen atom, [H]	111.0
C-H	CN(C)C(S)NC(=O)c1c[c]ccc1 + hydrogen atom, [H]	112.8
C-H	CN(C)C(S)NC(=O)c1cc[c]cc1 + hydrogen atom, [H]	112.9

**CN(C)CNC(=O)c1ccccc1**

bond	radicals formed	enthalpy of homolysis (kcal/mol)
C-N	C[N]C + [CH2]NC(=O)c1ccccc1	75.5
C-N	methyl radical, [CH3] + C[N]CNC(=O)c1ccccc1	79.6
C-N	[CH2]N(C)C + [NH]C(=O)c1ccccc1	88.9
C-H	[CH2]N(C)CNC(=O)c1ccccc1 + hydrogen atom, [H]	92.0
C-H	CN(C)[CH]NC(=O)c1ccccc1 + hydrogen atom, [H]	92.6
C-N	CN(C)C[NH] + O=[C]c1ccccc1	96.6
C-C	CN(C)CN[C]=O + phenyl radical, [c]1ccccc1	100.5
N-H	CN(C)C[N]C(=O)c1ccccc1 + hydrogen atom, [H]	106.0
C-H	CN(C)CNC(=O)c1[c]cccc1 + hydrogen atom, [H]	110.5
C-H	CN(C)CNC(=O)c1c[c]ccc1 + hydrogen atom, [H]	112.8
C-H	CN(C)CNC(=O)c1cc[c]cc1 + hydrogen atom, [H]	112.9

**COC(=O)C(Br)NC(=O)c1ccccc1**

bond	radicals formed	enthalpy of homolysis (kcal/mol)
C-Br	COC(=O)[CH]NC(=O)c1ccccc1 + bromine atom, [Br]	52.8
C-C	CO[C]=O + O=C(N[CH]Br)c1ccccc1	87.7
C-N	COC(=O)[CH]Br + [NH]C(=O)c1ccccc1	90.2
C-H	COC(=O)[C](Br)NC(=O)c1ccccc1 + hydrogen atom, [H]	91.0
C-O	methyl radical, [CH3] + [O]C(=O)C(Br)NC(=O)c1ccccc1	91.4
C-N	COC(=O)C([NH])Br + O=[C]c1ccccc1	96.9
C-H	[CH2]OC(=O)C(Br)NC(=O)c1ccccc1 + hydrogen atom, [H]	100.2
C-O	methoxy radical, C[O] + O=[C]C(Br)NC(=O)c1ccccc1	102.6
C-C	COC(=O)C(Br)N[C]=O + phenyl radical, [c]1ccccc1	103.4
N-H	COC(=O)C(Br)[N]C(=O)c1ccccc1 + hydrogen atom, [H]	110.5
C-H	COC(=O)C(Br)NC(=O)c1[c]cccc1 + hydrogen atom, [H]	111.2
C-H	COC(=O)C(Br)NC(=O)c1cc[c]cc1 + hydrogen atom, [H]	113.0
C-H	COC(=O)C(Br)NC(=O)c1c[c]ccc1 + hydrogen atom, [H]	113.0

**COC(=O)C(C#N)NC(=O)c1ccccc1**

bond	radicals formed	enthalpy of homolysis (kcal/mol)
C-C	CO[C]=O + N#C[CH]NC(=O)c1ccccc1	74.5
C-H	COC(=O)[C](C#N)NC(=O)c1ccccc1 + hydrogen atom, [H]	79.8
C-N	COC(=O)[CH]C#N + [NH]C(=O)c1ccccc1	81.7
C-O	methyl radical, [CH3] + N#CC(NC(=O)c1ccccc1)C([O])=O	91.5
C-C	COC(=O)[CH]NC(=O)c1ccccc1 + [C]#N	96.6
C-N	COC(=O)C([NH])C#N + O=[C]c1ccccc1	97.4
C-H	[CH2]OC(=O)C(C#N)NC(=O)c1ccccc1 + hydrogen atom, [H]	100.8
C-O	methoxy radical, C[O] + N#CC([C]=O)NC(=O)c1ccccc1	102.2
C-C	COC(=O)C(C#N)N[C]=O + phenyl radical, [c]1ccccc1	103.3
N-H	COC(=O)C(C#N)[N]C(=O)c1ccccc1 + hydrogen atom, [H]	108.6
C-H	COC(=O)C(C#N)NC(=O)c1[c]cccc1 + hydrogen atom, [H]	111.4
C-H	COC(=O)C(C#N)NC(=O)c1cc[c]cc1 + hydrogen atom, [H]	113.0
C-H	COC(=O)C(C#N)NC(=O)c1c[c]ccc1 + hydrogen atom, [H]	113.1

**COC(=O)C(C)NC(=O)c1ccccc1**

bond	radicals formed	enthalpy of homolysis (kcal/mol)
C-C	COC(=O)[CH]NC(=O)c1ccccc1 + methyl radical, [CH3]	74.6
C-H	COC(=O)[C](C)NC(=O)c1ccccc1 + hydrogen atom, [H]	83.9
C-C	CO[C]=O + C[CH]NC(=O)c1ccccc1	87.2
C-N	C[CH]C(=O)OC + [NH]C(=O)c1ccccc1	88.9
C-O	methyl radical, [CH3] + CC(NC(=O)c1ccccc1)C([O])=O	89.8
C-N	COC(=O)C(C)[NH] + O=[C]c1ccccc1	97.8
C-H	[CH2]OC(=O)C(C)NC(=O)c1ccccc1 + hydrogen atom, [H]	99.9
C-C	COC(=O)C(C)N[C]=O + phenyl radical, [c]1ccccc1	101.8
C-O	methoxy radical, C[O] + CC([C]=O)NC(=O)c1ccccc1	101.9
C-H	[CH2]C(NC(=O)c1ccccc1)C(=O)OC + hydrogen atom, [H]	103.4
N-H	COC(=O)C(C)[N]C(=O)c1ccccc1 + hydrogen atom, [H]	108.3
C-H	COC(=O)C(C)NC(=O)c1[c]cccc1 + hydrogen atom, [H]	111.0
C-H	COC(=O)C(C)NC(=O)c1c[c]ccc1 + hydrogen atom, [H]	112.7
C-H	COC(=O)C(C)NC(=O)c1cc[c]cc1 + hydrogen atom, [H]	112.7

**COC(=O)C(C=O)NC(=O)c1ccccc1**

bond	radicals formed	enthalpy of homolysis (kcal/mol)
C-C	COC(=O)[CH]NC(=O)c1ccccc1 + formyl radical, [CH]=O	65.2
C-C	CO[C]=O + O=C[CH]NC(=O)c1ccccc1	70.5
C-H	COC(=O)[C](C=O)NC(=O)c1ccccc1 + hydrogen atom, [H]	81.1
C-N	COC(=O)[CH]C=O + [NH]C(=O)c1ccccc1	85.3
C-O	methyl radical, [CH3] + [O]C(=O)C(C=O)NC(=O)c1ccccc1	89.7
C-H	COC(=O)C([C]=O)NC(=O)c1ccccc1 + hydrogen atom, [H]	91.4
C-N	COC(=O)C([NH])C=O + O=[C]c1ccccc1	99.2
C-H	[CH2]OC(=O)C(C=O)NC(=O)c1ccccc1 + hydrogen atom, [H]	100.2
C-O	methoxy radical, C[O] + O=[C]C(C=O)NC(=O)c1ccccc1	100.7
C-C	COC(=O)C(C=O)N[C]=O + phenyl radical, [c]1ccccc1	103.2
N-H	COC(=O)C(C=O)[N]C(=O)c1ccccc1 + hydrogen atom, [H]	109.3
C-H	COC(=O)C(C=O)NC(=O)c1[c]cccc1 + hydrogen atom, [H]	112.0
C-H	COC(=O)C(C=O)NC(=O)c1c[c]ccc1 + hydrogen atom, [H]	112.8
C-H	COC(=O)C(C=O)NC(=O)c1cc[c]cc1 + hydrogen atom, [H]	112.9

**COC(=O)C(CN)NC(=O)c1ccccc1**

bond	radicals formed	enthalpy of homolysis (kcal/mol)
C-C	COC(=O)[CH]NC(=O)c1ccccc1 + [CH2]N	68.6
C-H	COC(=O)[C](CN)NC(=O)c1ccccc1 + hydrogen atom, [H]	85.0
C-C	CO[C]=O + NC[CH]NC(=O)c1ccccc1	86.1
C-O	methyl radical, [CH3] + NCC(NC(=O)c1ccccc1)C([O])=O	88.8
C-N	[CH2]C(NC(=O)c1ccccc1)C(=O)OC + amino radical, [NH2]	89.0
C-N	COC(=O)[CH]CN + [NH]C(=O)c1ccccc1	91.1
C-H	COC(=O)C([CH]N)NC(=O)c1ccccc1 + hydrogen atom, [H]	92.3
C-N	COC(=O)C([NH])CN + O=[C]c1ccccc1	98.0
C-H	[CH2]OC(=O)C(CN)NC(=O)c1ccccc1 + hydrogen atom, [H]	100.1
N-H	COC(=O)C(C[NH])NC(=O)c1ccccc1 + hydrogen atom, [H]	100.5
C-O	methoxy radical, C[O] + NCC([C]=O)NC(=O)c1ccccc1	101.2
C-C	COC(=O)C(CN)N[C]=O + phenyl radical, [c]1ccccc1	102.0
N-H	COC(=O)C(CN)[N]C(=O)c1ccccc1 + hydrogen atom, [H]	109.0
C-H	COC(=O)C(CN)NC(=O)c1[c]cccc1 + hydrogen atom, [H]	112.1
C-H	COC(=O)C(CN)NC(=O)c1c[c]ccc1 + hydrogen atom, [H]	112.8
C-H	COC(=O)C(CN)NC(=O)c1cc[c]cc1 + hydrogen atom, [H]	112.9